# Tautomeric equilibria (computed, isolated molecules, 298.15 K, machine-learned potential, ±1.6 kJ/mol)

| tautomer A | tautomer B | ΔH (A to B) (kJ/mol) | ΔG (A to B) (kJ/mol) | B at equilibrium (%) |
| --- | --- | --- | --- | --- |
| O=C(Br)C(O)OCF | O=C(OCF)C(O)Br | -36.5 | -36.2 | >99 |
| OC(Br)=C(O)OCF | O=C(OCF)C(O)Br | -116.8 | -116.1 | >99 |
| O=CC=C(O)CC(F)F | O=C(C=CO)CC(F)F | -1.5 | -1.8 | 68 |
| O=CCC(O)=CC(F)F | O=C(C=CO)CC(F)F | -54.3 | -50.8 | >99 |
| OC=CC(O)=CC(F)F | O=C(C=CO)CC(F)F | -75.5 | -74.2 | >99 |
| O=CCC(=O)CC(F)F | O=C(C=CO)CC(F)F | -20.2 | -15.2 | >99 |
| N=c1cc[nH]c(Br)c1 | Nc1ccnc(Br)c1 | -76.0 | -75.1 | >99 |
| CNC(O)=CO | CNC(=O)CO | -106.0 | -111.5 | >99 |
| CN=C(O)CO | CNC(=O)CO | -59.4 | -63.3 | >99 |
| CNC(O)C=O | CNC(=O)CO | -79.2 | -84.3 | >99 |
| COC(CN(C)C)=NO | COC(CN(C)C)N=O | 90.7 | 86.8 | <1 |
| CC(C)CC=NC=CO | CC(C)CC=NCC=O | 1.1 | -2.4 | 72 |